Proton affinities, computed (isolated molecules, 298.15 K, machine-learned potential, ±0.5 kcal/mol):

O=Cc1cscc1C(F)(F)F

ion formed: atom | proton affinity (kcal/mol)
[OH+]=Cc1cscc1C(F)(F)F: O | 196.5

Nc1nnc[nH]1

Nc1[nH]cn[nH+]1: N | 226.1
[NH3+]c1nnc[nH]1: N | 191.6

CSc1cccc(-c2ccccc2)n1

CSc1cccc(-c2ccccc2)[nH+]1: N | 229.2
C[SH+]c1cccc(-c2ccccc2)n1: S | 202.0

CC(=O)Nc1cccnn1

CC(=O)Nc1ccc[nH+]n1: N | 222.1
CC(=[OH+])Nc1cccnn1: O | 217.9

CC(C)N1CCOC(Br)C1

CC(C)[NH+]1CCOC(Br)C1: N | 228.7
CC(C)N1CC[OH+]C(Br)C1: O | 190.1

NC(=O)c1cc(C=O)on1

NC(=[OH+])c1cc(C=O)on1: O | 199.6
NC(=O)c1cc(C=O)o[nH+]1: N | 194.1
NC(=O)c1cc(C=[OH+])on1: O | 184.6